Tautomeric equilibria (computed, isolated molecules, 298.15 K, from a machine-learned potential, ±1.5 kJ/mol)

| tautomer A | tautomer B | ΔH (A to B) (kJ/mol) | ΔG (A to B) (kJ/mol) |
| --- | --- | --- | --- |
| N#CCNCC(N)=O | N#CCNCC(=N)O | 48 | 50 |
| N#CCNCC(N)=O | N#CCNC=C(N)O | 87 | 87 |
| N#CCNCC=O | N#CCNC=CO | 22 | 22 |
| NC(=O)CNCC=O | NC(O)=CNCC=O | 87 | 87 |
| NC(=O)CNCC=O | NC(=O)CNC=CO | 26 | 27 |
| NC(=O)CNCC=O | N=C(O)CNCC=O | 50 | 51 |
| NC(=O)CNCC=O | N=C(O)CNC=CO | 75 | 76 |